Electron affinities of radicals, computed (gas phase, 298.15 K, ±0.019 eV):

radical	anion	electron affinity (eV)
O=C([CH]Br)NCCl	O=C([CH-]Br)NCCl	2.286
O=C(CBr)[N]CCl	O=C(CBr)[N-]CCl	3.587